Relaxed molecules: calculated positions (Å); atoms in the order of the SMILES, hydrogens last

**NCCC(=O)OC(=O)Cc1ccc([N+](=O)[O-])cc1**

30
NCCC(=O)OC(=O)Cc1ccc([N+](=O)[O-])cc1
N -0.771 -1.286 -2.524
C -2.142 -0.917 -2.183
C -2.182 -0.191 -0.850
C -1.475 1.128 -0.885
O -0.845 1.582 -1.801
O -1.649 1.801 0.292
C -0.777 2.838 0.626
O -1.227 3.834 1.094
C 0.699 2.537 0.471
C 1.055 1.115 0.813
C 1.564 0.253 -0.154
C 1.859 -1.071 0.153
C 1.635 -1.510 1.446
N 1.932 -2.909 1.779
O 2.407 -3.612 0.901
O 1.684 -3.283 2.916
C 1.132 -0.678 2.437
C 0.845 0.637 2.111
H -0.769 -1.957 -3.279
H -0.278 -0.466 -2.853
H -2.630 -0.299 -2.943
H -2.725 -1.832 -2.083
H -3.205 -0.014 -0.517
H -1.693 -0.790 -0.079
H 1.213 3.242 1.121
H 0.973 2.761 -0.559
H 1.714 0.611 -1.163
H 2.236 -1.755 -0.588
H 0.972 -1.066 3.431
H 0.447 1.300 2.868

Bonds of each atom but hydrogen, with their lengths:
N1: C2 1.460, H19 1.010, H20 1.012
C2: N1 1.460, C3 1.518, H21 1.094, H22 1.090
C3: C2 1.518, C4 1.497, H23 1.090, H24 1.092
C4: C3 1.497, O5 1.201, O6 1.367
O5: C4 1.201
O6: C4 1.367, C7 1.395
C7: O6 1.395, O8 1.189, C9 1.514
O8: C7 1.189
C9: C7 1.514, C10 1.505, H25 1.088, H26 1.089
C10: C9 1.505, C11 1.392, C18 1.399
C11: C10 1.392, C12 1.391, H27 1.081
C12: C11 1.391, C13 1.384, H28 1.077
C13: C12 1.384, N14 1.468, C17 1.388
N14: C13 1.468, O15 1.221, O16 1.222
O15: N14 1.221
O16: N14 1.222
C17: C13 1.388, C18 1.385, H29 1.079
C18: C10 1.399, C17 1.385, H30 1.082

Angles: N1–C2–C3 111°, C2–C3–C4 113°, C3–C4–O5 127°, C3–C4–O6 111°, O5–C4–O6 123°, C4–O6–C7 119°, O6–C7–O8 119°, O6–C7–C9 116°, O8–C7–C9 125°, C7–C9–C10 113°, C9–C10–C11 121°, C9–C10–C18 120°, C11–C10–C18 119°, C10–C11–C12 121°, C11–C12–C13 118°, C12–C13–N14 119°, C12–C13–C17 122°, N14–C13–C17 119°, C13–N14–O15 118°, C13–N14–O16 117°, O15–N14–O16 125°, C13–C17–C18 118°, C10–C18–C17 121°

**C=C[C@@H](S/C=C/CC(=O)O)c1ccc(N)cc1**

32
C=C[C@@H](S/C=C/CC(=O)O)c1ccc(N)cc1
C -4.244 0.985 -0.843
C -3.143 1.234 -0.135
C -1.816 0.595 -0.415
S -0.748 1.922 -1.106
C 0.794 1.095 -1.174
C 1.638 1.239 -2.198
C 3.014 0.660 -2.185
C 3.335 -0.107 -3.442
O 2.674 -0.130 -4.447
O 4.502 -0.774 -3.322
C -1.216 -0.048 0.807
C -0.974 -1.418 0.832
C -0.432 -2.035 1.954
C -0.117 -1.286 3.087
N 0.485 -1.884 4.197
C -0.352 0.092 3.064
C -0.892 0.698 1.942
H -4.230 0.298 -1.678
H -5.182 1.462 -0.604
H -3.173 1.930 0.695
H -1.940 -0.159 -1.194
H 1.064 0.510 -0.301
H 1.344 1.803 -3.074
H 3.166 0.005 -1.328
H 3.772 1.445 -2.106
H 4.647 -1.216 -4.167
H -1.211 -2.016 -0.038
H -0.246 -3.101 1.949
H 0.335 -1.392 5.062
H 0.287 -2.865 4.296
H -0.101 0.690 3.932
H -1.044 1.769 1.938

Bonds of each atom but hydrogen, with their lengths:
C1: C2 1.332, H18 1.081, H19 1.079
C2: C1 1.332, C3 1.499, H20 1.084
C3: C2 1.499, S4 1.838, C11 1.506, H21 1.091
S4: C3 1.838, C5 1.751
C5: S4 1.751, C6 1.335, H22 1.085
C6: C5 1.335, C7 1.493, H23 1.083
C7: C6 1.493, C8 1.507, H24 1.089, H25 1.094
C8: C7 1.507, O9 1.203, O10 1.350
O9: C8 1.203
O10: C8 1.350, H26 0.965
C11: C3 1.506, C12 1.391, C17 1.396
C12: C11 1.391, C13 1.390, H27 1.082
C13: C12 1.390, C14 1.394, H28 1.082
C14: C13 1.394, N15 1.397, C16 1.398
N15: C14 1.397, H29 1.006, H30 1.006
C16: C14 1.398, C17 1.385, H31 1.084
C17: C11 1.396, C16 1.385, H32 1.082

Angles: C1–C2–C3 124°, C2–C3–S4 106°, C2–C3–C11 113°, S4–C3–C11 112°, C3–S4–C5 101°, S4–C5–C6 122°, C5–C6–C7 122°, C6–C7–C8 113°, C7–C8–O9 126°, C7–C8–O10 111°, O9–C8–O10 123°, C3–C11–C12 120°, C3–C11–C17 122°, C12–C11–C17 118°, C11–C12–C13 121°, C12–C13–C14 120°, C13–C14–N15 121°, C13–C14–C16 119°, N15–C14–C16 120°, C14–C16–C17 121°, C11–C17–C16 121°

C3 [C@@H]: H21, S4, C11 clockwise seen from C2
C5=C6 E: S4 and C7 on opposite sides

**C[S@@](=O)/C=C/C=C/C=C/c1ccccc1**

29
C[S@@](=O)/C=C/C=C/C=C/c1ccccc1
C 5.338 0.889 -3.674
S 5.367 1.186 -1.899
O 4.953 2.592 -1.692
C 3.975 0.162 -1.515
C 2.894 0.710 -0.944
C 1.728 -0.040 -0.538
C 0.654 0.535 0.043
C -0.521 -0.192 0.452
C -1.578 0.396 1.043
C -2.805 -0.260 1.493
C -3.783 0.509 2.132
C -4.965 -0.066 2.585
C -5.192 -1.424 2.404
C -4.228 -2.202 1.766
C -3.049 -1.628 1.315
H 4.383 1.236 -4.062
H 5.477 -0.174 -3.863
H 6.160 1.457 -4.103
H 4.092 -0.900 -1.696
H 2.902 1.783 -0.784
H 1.726 -1.111 -0.716
H 0.665 1.606 0.221
H -0.522 -1.260 0.262
H -1.531 1.466 1.218
H -3.610 1.567 2.276
H -5.705 0.548 3.078
H -6.108 -1.876 2.755
H -4.397 -3.259 1.620
H -2.315 -2.250 0.822

Bonds of each atom but hydrogen, with their lengths:
C1: S2 1.800, H16 1.088, H17 1.089, H18 1.087
S2: C1 1.800, O3 1.480, C4 1.770
O3: S2 1.480
C4: S2 1.770, C5 1.340, H19 1.084
C5: C4 1.340, C6 1.445, H20 1.085
C6: C5 1.445, C7 1.350, H21 1.086
C7: C6 1.350, C8 1.441, H22 1.086
C8: C7 1.441, C9 1.346, H23 1.085
C9: C8 1.346, C10 1.462, H24 1.085
C10: C9 1.462, C11 1.399, C15 1.401
C11: C10 1.399, C12 1.390, H25 1.082
C12: C11 1.390, C13 1.389, H26 1.081
C13: C12 1.389, C14 1.393, H27 1.080
C14: C13 1.393, C15 1.387, H28 1.080
C15: C10 1.401, C14 1.387, H29 1.081

Angles: C1–S2–O3 107°, C1–S2–C4 96°, O3–S2–C4 107°, S2–C4–C5 119°, C4–C5–C6 124°, C5–C6–C7 123°, C6–C7–C8 124°, C7–C8–C9 123°, C8–C9–C10 127°, C9–C10–C11 119°, C9–C10–C15 123°, C11–C10–C15 118°, C10–C11–C12 121°, C11–C12–C13 120°, C12–C13–C14 120°, C13–C14–C15 120°, C10–C15–C14 121°

C4=C5 E: S2 and C6 on opposite sides
C6=C7 E: C5 and C8 on opposite sides
C8=C9 E: C7 and C10 on opposite sides

**CS(=O)(=O)COP(=O)(O)O**

17
CS(=O)(=O)COP(=O)(O)O
C -1.605 0.262 1.749
S 0.003 0.880 1.385
O 0.675 1.225 2.598
O -0.136 1.861 0.335
C 0.849 -0.533 0.681
O 0.186 -0.961 -0.482
P 0.663 -0.367 -1.902
O 2.094 -0.108 -1.922
O 0.127 -1.448 -2.906
O -0.326 0.800 -2.202
H -2.038 -0.139 0.836
H -1.527 -0.496 2.524
H -2.179 1.114 2.105
H 0.834 -1.333 1.419
H 1.871 -0.204 0.485
H 0.847 -1.993 -3.236
H -0.340 1.436 -1.465

Bonds of each atom but hydrogen, with their lengths:
C1: S2 1.761, H11 1.087, H12 1.087, H13 1.087
S2: C1 1.761, O3 1.429, O4 1.444, C5 1.791
O3: S2 1.429
O4: S2 1.444
C5: S2 1.791, O6 1.405, H14 1.089, H15 1.091
O6: C5 1.405, P7 1.611
P7: O6 1.611, O8 1.454, O9 1.570, O10 1.559
O8: P7 1.454
O9: P7 1.570, H16 0.961
O10: P7 1.559, H17 0.974

Angles: C1–S2–O3 110°, C1–S2–O4 108°, C1–S2–C5 104°, O3–S2–O4 120°, O3–S2–C5 108°, O4–S2–C5 107°, S2–C5–O6 110°, C5–O6–P7 119°, O6–P7–O8 112°, O6–P7–O9 102°, O6–P7–O10 105°, O8–P7–O9 117°, O8–P7–O10 119°, O9–P7–O10 100°

**Nc1ccc(/N=C\C=C\CCO)cc1**

28
Nc1ccc(/N=C\C=C\CCO)cc1
N 1.488 -0.333 4.450
C 1.640 0.011 3.099
C 2.211 -0.884 2.196
C 2.306 -0.569 0.846
C 1.826 0.648 0.368
N 1.970 0.991 -1.001
C 1.074 0.602 -1.824
C -0.143 -0.152 -1.523
C -1.004 -0.492 -2.493
C -2.302 -1.196 -2.268
C -3.476 -0.245 -2.482
O -3.500 0.798 -1.528
C 1.270 1.551 1.268
C 1.170 1.234 2.617
H 1.446 0.464 5.065
H 2.173 -0.994 4.775
H 2.581 -1.837 2.550
H 2.760 -1.267 0.156
H 1.223 0.869 -2.869
H -0.335 -0.427 -0.494
H -0.779 -0.195 -3.514
H -2.400 -2.031 -2.964
H -2.346 -1.589 -1.253
H -4.415 -0.780 -2.365
H -3.444 0.160 -3.499
H -2.634 1.216 -1.525
H 0.916 2.508 0.909
H 0.721 1.941 3.301

Bonds of each atom but hydrogen, with their lengths:
N1: C2 1.402, H15 1.008, H16 1.006
C2: N1 1.402, C3 1.394, C14 1.396
C3: C2 1.394, C4 1.390, H17 1.082
C4: C3 1.390, C5 1.393, H18 1.081
C5: C4 1.393, N6 1.419, C13 1.391
N6: C5 1.419, C7 1.277
C7: N6 1.277, C8 1.463, H19 1.089
C8: C7 1.463, C9 1.341, H20 1.082
C9: C8 1.341, C10 1.494, H21 1.087
C10: C9 1.494, C11 1.526, H22 1.091, H23 1.089
C11: C10 1.526, O12 1.414, H24 1.087, H25 1.095
O12: C11 1.414, H26 0.962
C13: C5 1.391, C14 1.389, H27 1.082
C14: C2 1.396, C13 1.389, H28 1.081

Angles: N1–C2–C3 121°, N1–C2–C14 121°, C3–C2–C14 118°, C2–C3–C4 121°, C3–C4–C5 121°, C4–C5–N6 120°, C4–C5–C13 119°, N6–C5–C13 121°, C5–N6–C7 118°, N6–C7–C8 127°, C7–C8–C9 121°, C8–C9–C10 125°, C9–C10–C11 111°, C10–C11–O12 112°, C5–C13–C14 121°, C2–C14–C13 121°

N6=C7 Z: C5 and C8 on the same side
C8=C9 E: C7 and C10 on opposite sides

**C#CC[C@H]1C=C[C@H](N)C=C1**

21
C#CC[C@H]1C=C[C@H](N)C=C1
C 3.733 -0.528 -1.643
C 2.598 -0.127 -1.700
C 1.211 0.330 -1.745
C 0.289 -0.470 -0.799
C 0.717 -0.310 0.627
C -0.070 0.191 1.580
C -1.498 0.604 1.368
N -2.450 -0.114 2.229
C -1.925 0.426 -0.056
C -1.136 -0.063 -1.013
H 4.736 -0.872 -1.602
H 0.839 0.241 -2.767
H 1.163 1.387 -1.476
H 0.400 -1.523 -1.081
H 1.732 -0.607 0.863
H 0.313 0.291 2.590
H -1.603 1.662 1.628
H -2.245 0.073 3.204
H -2.329 -1.110 2.093
H -2.951 0.692 -0.278
H -1.525 -0.176 -2.019

Bonds of each atom but hydrogen, with their lengths:
C1: C2 1.205, H11 1.061
C2: C1 1.205, C3 1.461
C3: C2 1.461, C4 1.544, H12 1.091, H13 1.092
C4: C3 1.544, C5 1.497, C10 1.497, H14 1.096
C5: C4 1.497, C6 1.334, H15 1.084
C6: C5 1.334, C7 1.502, H16 1.085
C7: C6 1.502, N8 1.471, C9 1.497, H17 1.095
N8: C7 1.471, H18 1.014, H19 1.012
C9: C7 1.497, C10 1.333, H20 1.083
C10: C4 1.497, C9 1.333, H21 1.084

Angles: C1–C2–C3 178°, C2–C3–C4 113°, C3–C4–C5 111°, C3–C4–C10 110°, C5–C4–C10 112°, C4–C5–C6 124°, C5–C6–C7 124°, C6–C7–N8 113°, C6–C7–C9 112°, N8–C7–C9 108°, C7–C9–C10 124°, C4–C10–C9 124°

C7 [C@H]: H17, N8, C9 anticlockwise seen from C6

**C=C[C@@H](C(=C)C)[S@@](C)=O**

21
C=C[C@@H](C(=C)C)[S@@](C)=O
C -1.776 -1.012 1.818
C -1.276 -0.193 0.893
C -0.178 -0.600 -0.023
C -0.074 0.080 -1.361
C -0.513 1.320 -1.591
C 0.597 -0.733 -2.428
S 1.485 -0.467 0.820
C 1.313 1.197 1.472
O 1.437 -1.373 1.991
H -2.548 -0.681 2.498
H -1.417 -2.027 1.920
H -1.640 0.824 0.828
H -0.207 -1.683 -0.169
H -0.396 1.770 -2.566
H -1.005 1.914 -0.834
H 0.717 -0.162 -3.345
H 1.580 -1.069 -2.095
H 0.010 -1.627 -2.646
H 0.521 1.191 2.216
H 2.264 1.438 1.939
H 1.106 1.893 0.661

Bonds of each atom but hydrogen, with their lengths:
C1: C2 1.333, H10 1.081, H11 1.081
C2: C1 1.333, C3 1.487, H12 1.082
C3: C2 1.487, C4 1.504, S7 1.869, H13 1.093
C4: C3 1.504, C5 1.335, C6 1.500
C5: C4 1.335, H14 1.080, H15 1.081
C6: C4 1.500, H16 1.087, H17 1.091, H18 1.091
S7: C3 1.869, C8 1.795, O9 1.481
C8: S7 1.795, H19 1.087, H20 1.087, H21 1.089
O9: S7 1.481

Angles: C1–C2–C3 122°, C2–C3–C4 118°, C2–C3–S7 111°, C4–C3–S7 108°, C3–C4–C5 123°, C3–C4–C6 115°, C5–C4–C6 122°, C3–S7–C8 98°, C3–S7–O9 107°, C8–S7–O9 106°

C3 [C@@H]: H13, C4, S7 clockwise seen from C2